## Reaction enthalpies from bond strengths, calculated (isolated molecules, 298.15 K, bond dissociation enthalpies in kcal/mol, machine-learned potential, ±0.5 kcal/mol)

C#CCC(N)CCO + hydrogen bromide (Br) → C#CCC(N)CBr + methanol (CO); broken C-C in C#CCC(N)CCO 88.9, Br-H in hydrogen bromide (Br) 87.2; formed C-Br in C#CCC(N)CBr 72.0, C-H in methanol (CO) 96.0; ΔH 176.1 - 168.0 = 8.1 kcal/mol

NC(=O)C1CCCCO1 + ammonia (N) → NC1CCCCO1 + formamide (NC=O); broken C-C in NC(=O)C1CCCCO1 86.5, N-H in ammonia (N) 107.2; formed C-N in NC1CCCCO1 90.2, C-H in formamide (NC=O) 93.8; ΔH 193.7 - 184.0 = 9.7 kcal/mol

CCC(Br)[N+](=O)[O-] + hydrogen bromide (Br) → O=[N+]([O-])C(Br)CBr + methane (C); broken C-C in CCC(Br)[N+](=O)[O-] 89.9, Br-H in hydrogen bromide (Br) 87.2; formed C-Br in O=[N+]([O-])C(Br)CBr 67.7, C-H in methane (C) 104.7; ΔH 177.1 - 172.4 = 4.7 kcal/mol